Reaction enthalpies from bond strengths (computed, gas phase, 298.15 K, bond dissociation enthalpies in kcal/mol, ±0.5 kcal/mol)

C[Si](C)(C)CC(=O)NCC#N + C → CCNC(=O)C[Si](C)(C)C + C#N: ΔH 5.9 kcal/mol
  broken: C-C in C[Si](C)(C)CC(=O)NCC#N 111.1, C-H in C 104.7
  formed: C-C in CCNC(=O)C[Si](C)(C)C 83.6, C-H in C#N 126.3

C[Si](C)(C)CC(=O)NCC1CO1 + [H][H] → CNC(=O)C[Si](C)(C)C + C1CO1: ΔH -2.6 kcal/mol
  broken: C-C in C[Si](C)(C)CC(=O)NCC1CO1 90.7, H-H in [H][H] 104.1
  formed: C-H in CNC(=O)C[Si](C)(C)C 93.5, C-H in C1CO1 103.9